**Isomers of C12H14O2, computed (gas phase, 298.15 K, from a machine-learned potential, ±1 kJ/mol)**

| isomer | ΔH relative to the lowest isomer listed (kJ/mol) |
| --- | --- |
| CC(=O)C/C(O)=C\Cc1ccccc1 | 2 |
| CC(=O)C/C(O)=C/Cc1ccccc1 | 0 |